# Computed bond dissociation enthalpy by substituent (isolated molecules, 298.15 K, ±0.6 kcal/mol)

substituent	molecule	product	bond dissociation enthalpy (kcal/mol)
formyl	CC(C)c1cccc(OCC=O)c1	CC(C)c1[c]c(OCC=O)ccc1 + [H]	111.6
methoxycarbonyl	COC(=O)COc1cccc(C(C)C)c1	COC(=O)COc1[c]c(C(C)C)ccc1 + [H]	111.6
cyclopropyl	CC(C)c1cccc(OCC2CC2)c1	CC(C)c1[c]c(OCC2CC2)ccc1 + [H]	111.7
ethynyl	C#CCOc1cccc(C(C)C)c1	C#CCOc1[c]c(C(C)C)ccc1 + [H]	111.8
vinyl	C=CCOc1cccc(C(C)C)c1	C=CCOc1[c]c(C(C)C)ccc1 + [H]	111.8
ethyl	CCCOc1cccc(C(C)C)c1	CCCOc1[c]c(C(C)C)ccc1 + [H]	111.9
hydroxymethyl	CC(C)c1cccc(OCCO)c1	CC(C)c1[c]c(OCCO)ccc1 + [H]	112.0
benzyl	CC(C)c1cccc(OCCc2ccccc2)c1	CC(C)c1[c]c(OCCc2ccccc2)ccc1 + [H]	112.0
chloro	CC(C)c1cccc(OCCl)c1	CC(C)c1[c]c(OCCl)ccc1 + [H]	112.1
carbamoyl	CC(C)c1cccc(OCC(N)=O)c1	CC(C)c1[c]c(OCC(N)=O)ccc1 + [H]	112.3
trifluoromethyl	CC(C)c1cccc(OCC(F)(F)F)c1	CC(C)c1[c]c(OCC(F)(F)F)ccc1 + [H]	112.4
methoxy	COCOc1cccc(C(C)C)c1	COCOc1[c]c(C(C)C)ccc1 + [H]	112.5